# Computed reaction thermochemistry (isolated molecules, 298.15 K, ±0.7 kcal/mol)

| reaction | type | heat of reaction (kcal/mol) | ΔG (kcal/mol) |
| --- | --- | --- | --- |
| CC(=O)C(C)(C)CC(C)(C)C + hydrogen, [H][H] = CC(O)C(C)(C)CC(C)(C)C | hydrogenation of the C=O bond | -11.4 | -2.4 |
| CSC[N+](=O)[O-] + hydrogen peroxide, OO = CS(=O)C[N+](=O)[O-] + water, O | oxidation of the sulfur atom with hydrogen peroxide | -47.5 | -46.0 |
| CC(=O)N1CCC(F)CC1=O + chlorine, ClCl = CC(=O)N1CCC(F)C(Cl)C1=O + hydrogen chloride, Cl | chlorination of a saturated carbon | -25.4 | -24.6 |
| COC(=O)c1ccc(N(N)C=NO)nc1 + hydrogen, [H][H] = COC(=O)c1ccc(N(N)CNO)nc1 | hydrogenation of the C=N bond | -13.5 | -4.2 |
| Cc1cccc(C(=O)CC=O)c1 + water, O = Cc1cccc(C(=O)CC(O)O)c1 | hydration of the carbonyl group | -9.7 | 2.5 |
| CC(C)(C)c1c(N)cccc1CO + nitric acid, O[N+](=O)[O-] = CC(C)(C)c1c(N)ccc([N+](=O)[O-])c1CO + water, O | nitration of the aromatic ring with nitric acid | -28.9 | -26.8 |
| O=CCNS(=O)(=O)c1cccc([N+](=O)[O-])c1 + methylamine, CN = CN=CCNS(=O)(=O)c1cccc([N+](=O)[O-])c1 + water, O | imine formation with methylamine | -7.3 | -5.6 |
| O=C(NCBr)c1cccc(O)c1 + chlorine, ClCl = O=C(NCBr)c1cccc(O)c1Cl + hydrogen chloride, Cl | chlorination of the aromatic ring | -25.5 | -24.7 |